**Computed torsional energies (isolated molecules, the rest relaxed at each angle, atoms numbered as in the SMILES, hydrogens last, from a machine-learned potential, ±0.4 kJ/mol)**

C=C[C@@H](Br)C=O

C2-C3-C5-O6 angle (degrees)	relative energy (kJ/mol)
0	0
30	4
60	7
90	4
120	0
150	4
180	13
210	12
240	8
270	10
300	11
330	5

O=CC(=O)c1ccc(F)cc1

O1-C2-C3-O4 angle (degrees)	relative energy (kJ/mol)
0	21
30	19
60	18
90	14
120	5
150	0
180	0
210	0
240	5
270	14
300	18
330	19